Calculated electron affinities of radicals (isolated molecules, 298.15 K, ±2 kJ/mol)

| radical | anion | electron affinity (kJ/mol) |
| --- | --- | --- |
| [CH2]C(=O)C1CCCCO1 | [CH2-]C(=O)C1CCCCO1 | 177.9 |
| CC1CCCC(C[NH])O1 | CC1CCCC(C[NH-])O1 | 78.5 |
| CC1CCCC([NH])O1 | CC1CCCC([NH-])O1 | 127.9 |
| CCC1CCCC([O])O1 | CCC1CCCC([O-])O1 | 231.0 |